Relaxed molecules: calculated positions (bohr); atoms in the order of the SMILES, hydrogens last

**Cc1ccc(C[C@@H](Cl)[C@H]2CO2)cc1**

26
Cc1ccc(C[C@@H](Cl)[C@H]2CO2)cc1
C 5.093 -5.228 -0.337
C 3.409 -2.969 -0.688
C 1.156 -3.151 -2.037
C -0.379 -1.048 -2.398
C 0.294 1.298 -1.418
C -1.411 3.560 -1.682
C -2.834 4.078 0.773
Cl -4.546 6.993 0.479
C -4.657 2.020 1.431
C -3.859 -0.091 3.023
O -5.423 1.885 4.004
C 2.556 1.487 -0.078
C 4.086 -0.615 0.286
H 4.013 -6.977 -0.414
H 6.068 -5.152 1.474
H 6.528 -5.311 -1.814
H 0.593 -4.959 -2.811
H -2.127 -1.239 -3.443
H -2.779 3.266 -3.197
H -0.318 5.239 -2.162
H -1.527 4.348 2.338
H -6.167 1.724 0.077
H -4.778 -1.905 2.813
H -1.944 -0.125 3.745
H 3.122 3.296 0.696
H 5.829 -0.426 1.340

Angles: C1–C2–C3 121°, C1–C2–C13 121°, C3–C2–C13 118°, C2–C3–C4 121°, C3–C4–C5 121°, C4–C5–C6 121°, C4–C5–C12 118°, C6–C5–C12 120°, C5–C6–C7 111°, C6–C7–Cl8 109°, C6–C7–C9 113°, Cl8–C7–C9 109°, C7–C9–C10 120°, C7–C9–O11 116°, C10–C9–O11 59°, C9–C10–O11 59°, C9–O11–C10 62°, C5–C12–C13 121°, C2–C13–C12 121°

**CC#C[C@@H](C#N)C[S@](C)=O**

19
CC#C[C@@H](C#N)C[S@](C)=O
C 1.493 5.727 -3.771
C 0.109 3.881 -2.262
C -1.040 2.380 -0.997
C -2.365 0.515 0.561
C -4.977 0.151 -0.310
N -7.024 -0.209 -0.982
C -1.007 -2.048 0.584
S 2.015 -1.644 2.147
C 2.659 -4.962 2.435
O 1.392 -0.697 4.709
H 1.573 5.143 -5.740
H 3.416 5.925 -3.073
H 0.575 7.565 -3.676
H -2.441 1.187 2.514
H -2.097 -3.412 1.679
H -0.694 -2.742 -1.329
H 2.800 -5.796 0.558
H 1.158 -5.837 3.534
H 4.454 -5.134 3.417

Angles: C1–C2–C3 179°, C2–C3–C4 178°, C3–C4–C5 111°, C3–C4–C7 112°, C5–C4–C7 109°, C4–C5–N6 178°, C4–C7–S8 108°, C7–S8–C9 95°, C7–S8–O10 105°, C9–S8–O10 107°

**C[S@@](=O)CO[P@](=O)(O)OP(=O)(O)O**

21
C[S@@](=O)CO[P@](=O)(O)OP(=O)(O)O
C 1.491 4.917 4.042
S 1.259 2.028 2.316
O -0.645 0.447 3.703
C -0.482 3.378 -0.339
O -1.538 1.420 -1.782
P 0.251 -0.255 -3.550
O 2.376 1.127 -4.572
O -1.634 -1.496 -5.400
O 1.126 -2.472 -1.670
P -0.591 -4.728 -0.576
O -2.895 -4.972 -2.100
O -0.776 -4.234 2.270
O 1.171 -7.107 -0.663
H 2.467 4.493 5.796
H 2.587 6.266 2.939
H -0.404 5.617 4.426
H -2.040 4.476 0.431
H 0.825 4.531 -1.442
H -2.581 -2.867 -4.550
H -0.805 -2.433 2.847
H 0.837 -8.136 -2.121

Angles: C1–S2–O3 106°, C1–S2–C4 95°, O3–S2–C4 105°, S2–C4–O5 109°, C4–O5–P6 119°, O5–P6–O7 114°, O5–P6–O8 103°, O5–P6–O9 102°, O7–P6–O8 119°, O7–P6–O9 112°, O8–P6–O9 106°, P6–O9–P10 127°, O9–P10–O11 110°, O9–P10–O12 105°, O9–P10–O13 104°, O11–P10–O12 120°, O11–P10–O13 114°, O12–P10–O13 102°

**CN(C)[C@@H](O)c1ccccc1**

24
CN(C)[C@@H](O)c1ccccc1
C -2.012 -3.660 -0.763
N -2.911 -1.879 1.133
C -4.716 -0.128 0.038
C -0.885 -0.601 2.502
O 0.350 -2.370 4.058
C 1.078 0.671 0.865
C 0.677 3.147 0.063
C 2.386 4.329 -1.549
C 4.523 3.041 -2.363
C 4.947 0.576 -1.551
C 3.234 -0.606 0.053
H -0.604 -4.904 0.068
H -1.177 -2.718 -2.411
H -3.603 -4.798 -1.397
H -5.404 1.163 1.486
H -3.916 0.987 -1.520
H -6.315 -1.195 -0.695
H -1.820 0.852 3.642
H -0.973 -3.350 4.826
H -0.969 4.168 0.722
H 2.056 6.253 -2.149
H 5.861 3.956 -3.605
H 6.620 -0.426 -2.161
H 3.577 -2.506 0.712

Angles: C1–N2–C3 111°, C1–N2–C4 114°, C3–N2–C4 113°, N2–C4–O5 109°, N2–C4–C6 115°, O5–C4–C6 108°, C4–C6–C7 119°, C4–C6–C11 122°, C7–C6–C11 119°, C6–C7–C8 121°, C7–C8–C9 120°, C8–C9–C10 120°, C9–C10–C11 120°, C6–C11–C10 120°

**CS[C@@H](C=O)/C=C\B(O)O**

19
CS[C@@H](C=O)/C=C\B(O)O
C 5.865 1.018 -0.377
S 3.551 3.171 0.897
C 0.630 1.531 0.133
C 0.557 1.414 -2.723
O 1.027 -0.452 -3.944
C 0.335 -0.975 1.427
C -1.882 -2.158 1.761
B -4.511 -1.240 0.815
O -6.684 -2.565 1.257
O -4.725 0.953 -0.530
H 7.687 1.921 -0.086
H 5.849 -0.779 0.618
H 5.572 0.702 -2.386
H -0.837 2.846 0.727
H 0.166 3.246 -3.634
H 2.054 -1.850 2.112
H -1.785 -3.959 2.745
H -6.422 -4.085 2.202
H -6.447 1.259 -1.016

Angles: C1–S2–C3 101°, S2–C3–C4 105°, S2–C3–C6 114°, C4–C3–C6 115°, C3–C4–O5 124°, C3–C6–C7 124°, C6–C7–B8 126°, C7–B8–O9 122°, C7–B8–O10 120°, O9–B8–O10 117°

**C#CCCC(=O)O/N=C/C**

19
C#CCCC(=O)O/N=C/C
C 1.107 -0.839 8.012
C 1.025 -1.984 6.045
C 0.913 -3.313 3.627
C 0.397 -1.483 1.461
C 0.301 -2.877 -1.014
O 0.595 -5.108 -1.255
O -0.153 -1.510 -3.160
N -0.483 1.112 -2.718
C -0.908 2.212 -4.813
C -1.321 4.992 -4.847
H 1.188 0.148 9.756
H -0.556 -4.752 3.690
H 2.684 -4.307 3.295
H -1.377 -0.480 1.738
H 1.846 -0.025 1.357
H -0.967 1.128 -6.556
H 0.086 5.906 -6.039
H -3.172 5.425 -5.637
H -1.200 5.756 -2.946

Angles: C1–C2–C3 179°, C2–C3–C4 111°, C3–C4–C5 110°, C4–C5–O6 125°, C4–C5–O7 118°, O6–C5–O7 117°, C5–O7–N8 114°, O7–N8–C9 109°, N8–C9–C10 119°

**C=C[C@@H](CN)N/C=C\CO**

24
C=C[C@@H](CN)N/C=C\CO
C -4.294 0.712 -1.776
C -4.075 0.142 0.666
C -1.617 -0.329 2.019
C -1.574 -3.012 3.119
N 0.559 -3.582 4.748
N 0.615 0.031 0.476
C 1.492 2.442 0.014
C 3.171 3.045 -1.796
C 4.237 1.090 -3.537
O 2.330 -0.322 -4.853
H -2.648 0.927 -2.966
H -6.126 0.986 -2.634
H -5.765 -0.047 1.813
H -1.474 0.994 3.604
H -3.319 -3.341 4.168
H -1.576 -4.343 1.540
H 0.465 -2.539 6.347
H 2.176 -3.070 3.862
H 0.725 -1.125 -1.041
H 0.775 3.876 1.288
H 3.796 4.979 -1.947
H 5.281 -0.343 -2.482
H 5.542 1.945 -4.885
H 1.310 0.881 -5.750

Angles: C1–C2–C3 125°, C2–C3–C4 110°, C2–C3–N6 114°, C4–C3–N6 109°, C3–C4–N5 115°, C3–N6–C7 120°, N6–C7–C8 125°, C7–C8–C9 122°, C8–C9–O10 113°

**C#C/C=C/CO[C@@H](C=C)S(C)(=O)=O**

25
C#C/C=C/CO[C@@H](C=C)S(C)(=O)=O
C -6.894 6.557 2.252
C -4.795 5.715 1.944
C -2.310 4.722 1.649
C -1.400 3.860 -0.550
C 1.218 2.847 -0.803
O 1.201 0.271 -1.665
C 0.179 -1.454 0.045
C -1.075 -3.615 -1.275
C -1.247 -3.793 -3.778
S 2.648 -2.619 2.129
C 4.843 -4.009 0.042
O 1.553 -4.549 3.687
O 3.827 -0.461 3.279
H -8.740 7.297 2.511
H -1.122 4.689 3.317
H -2.582 3.863 -2.222
H 2.249 2.992 0.973
H 2.255 3.855 -2.265
H -1.136 -0.566 1.380
H -1.841 -5.055 -0.043
H -2.184 -5.386 -4.642
H -0.471 -2.348 -4.989
H 5.441 -2.592 -1.318
H 3.967 -5.618 -0.879
H 6.417 -4.604 1.221

Angles: C1–C2–C3 179°, C2–C3–C4 124°, C3–C4–C5 122°, C4–C5–O6 111°, C5–O6–C7 115°, O6–C7–C8 112°, O6–C7–S10 110°, C8–C7–S10 110°, C7–C8–C9 123°, C7–S10–C11 104°, C7–S10–O12 107°, C7–S10–O13 107°, C11–S10–O12 109°, C11–S10–O13 108°, O12–S10–O13 120°